Computed reaction thermochemistry (gas phase, 298.15 K, from a machine-learned potential, ±0.8 kcal/mol)

reaction	heat of reaction (kcal/mol)
O=C1NC(F)C1C1CCC1 + chlorine, ClCl -> O=C1NC(F)(Cl)C1C1CCC1 + hydrogen chloride, Cl	-30.0
O=C1NC(F)C1C1CCC1 + chlorine, ClCl -> O=C1NC(F)C1C1CCC1Cl + hydrogen chloride, Cl	-33.0
O=C1NC(F)C1c1ccc([N+](=O)[O-])cc1 + chlorine, ClCl -> O=C1NC(F)(Cl)C1c1ccc([N+](=O)[O-])cc1 + hydrogen chloride, Cl	-29.2
O=C1NC(F)C1c1ccc([N+](=O)[O-])cc1 + chlorine, ClCl -> O=C1NC(F)C1c1ccc([N+](=O)[O-])c(Cl)c1 + hydrogen chloride, Cl	-22.0